Geometry (calculated, isolated molecules, Å, at the energy minimum):

28
C10H15ClO2
H 2.6394 -1.0955 -2.6631
H 0.2624 -1.9309 0.0242
H 0.7364 3.7883 -1.3805
C 0.0731 0.0911 0.7658
O 0.0298 3.1311 -1.4085
C 1.7180 -1.6484 1.5563
H -3.3208 -2.0073 0.1658
C -0.3775 2.9602 -0.1306
H -0.4106 0.5467 -1.2717
H -2.2374 2.1715 -0.7583
O 0.1164 3.5636 0.7862
Cl 0.6621 -2.2973 2.8488
H 0.7561 0.9212 0.9706
C 1.8731 -0.7747 -0.7267
C 1.9271 -1.3904 -1.9065
H 2.3676 -2.4648 1.2560
H -0.4549 -0.1047 1.7005
C -2.4356 -1.4187 0.3586
C -2.1010 -0.4180 -0.4549
H -1.8882 1.9801 0.9703
H 2.5572 0.0440 -0.5196
C -1.4632 1.9287 -0.0298
H -1.8463 -1.6875 1.2246
H -2.7392 -0.2090 -1.3080
H 1.2539 -2.2039 -2.1439
C -0.9262 0.5105 -0.3070
C 0.9133 -1.1270 0.3730
H 2.3151 -0.8588 2.0083
SMILES: C=C[C@@H](CCl)C[C@@H](C=C)CC(=O)O